## Conformers, computed (isolated molecules, atoms numbered as in the SMILES, hydrogens last, machine-learned potential, ±0.004 eV)

### CC(=O)CC/N=C/c1ccc(N)cc1

conformer: shape | relative energy (eV)
1: C1-C2-C4-C5 -157°; C2-C4-C5-N6 71°; C4-C5-N6-C7 -114°; N6-C7-C8-C9 2°; C10-C11-N12-H25 -26° | 0.000
2: C1-C2-C4-C5 158°; C2-C4-C5-N6 -72°; C4-C5-N6-C7 114°; N6-C7-C8-C9 -2°; C10-C11-N12-H25 -157° | 0.000
3: C1-C2-C4-C5 119°; C2-C4-C5-N6 -64°; C4-C5-N6-C7 113°; N6-C7-C8-C9 -4°; C10-C11-N12-H25 -27° | 0.010
4: C1-C2-C4-C5 180°; C2-C4-C5-N6 175°; C4-C5-N6-C7 124°; N6-C7-C8-C9 -179°; C10-C11-N12-H25 -26° | 0.036
5: C1-C2-C4-C5 -107°; C2-C4-C5-N6 62°; C4-C5-N6-C7 125°; N6-C7-C8-C9 178°; C10-C11-N12-H25 -158° | 0.036

### CC(=O)CC/N=C\c1ccc([N+](=O)[O-])cc1

1: C1-C2-C4-C5 160°; C2-C4-C5-N6 -70°; C4-C5-N6-C7 139°; N6-C7-C8-C9 126°; C10-C11-N12-O13 180° | 0.000
2: C1-C2-C4-C5 164°; C2-C4-C5-N6 -69°; C4-C5-N6-C7 126°; N6-C7-C8-C9 60°; C10-C11-N12-O13 179° | 0.025
3: C1-C2-C4-C5 165°; C2-C4-C5-N6 -70°; C4-C5-N6-C7 129°; N6-C7-C8-C9 51°; C10-C11-N12-O13 -1° | 0.027
4: C1-C2-C4-C5 -178°; C2-C4-C5-N6 176°; C4-C5-N6-C7 147°; N6-C7-C8-C9 39°; C10-C11-N12-O13 -179° | 0.064

### CC(=O)C/N=C\C#N

1: C1-C2-C4-N5 -161°; C2-C4-N5-C6 -78° | 0.000
2: C1-C2-C4-N5 30°; C2-C4-N5-C6 136° | 0.027
3: C1-C2-C4-N5 -180°; C2-C4-N5-C6 180° | 0.136

### CC(=O)C/N=C\CN

1: C1-C2-C4-N5 -158°; C2-C4-N5-C6 -75°; N5-C6-C7-N8 116°; C6-C7-N8-H17 61° | 0.000
2: C1-C2-C4-N5 78°; C2-C4-N5-C6 106°; N5-C6-C7-N8 -79°; C6-C7-N8-H17 -61°; hydrogen bond N8-H···O3 2.23 Å | 0.041
3: C1-C2-C4-N5 -25°; C2-C4-N5-C6 -173°; N5-C6-C7-N8 174°; C6-C7-N8-H17 -70° | 0.053
4: C1-C2-C4-N5 -25°; C2-C4-N5-C6 -149°; N5-C6-C7-N8 180°; C6-C7-N8-H17 59° | 0.064